## Electron affinities of radicals, calculated (isolated molecules, 298.15 K, from a machine-learned potential, ±0.03 eV)

| radical | anion | electron affinity (eV) |
| --- | --- | --- |
| Fc1cc2ncc(C[N]C3CCCCC3)nc2cn1 | Fc1cc2ncc(C[N-]C3CCCCC3)nc2cn1 | 2.013 |
| Fc1cccc(C[N]c2nc3c(c4occc24)CCCC3)c1 | Fc1cccc(C[N-]c2nc3c(c4occc24)CCCC3)c1 | 2.310 |